# Computed acidities (isolated molecules, 298.15 K, from a machine-learned potential, ±0.02 eV)

## NC(=S)Cc1cccs1

| ion formed | atom | deprotonation enthalpy (eV) |
| --- | --- | --- |
| [NH-]C(=S)Cc1cccs1 | N | 14.832 |

## C#CCCC(=S)OCO

| ion formed | atom | deprotonation enthalpy (eV) |
| --- | --- | --- |
| [C-]#CCCC(=S)OCO | C | 16.153 |

## C#CCCOC(C)=S

| ion formed | atom | deprotonation enthalpy (eV) |
| --- | --- | --- |
| [C-]#CCCOC(C)=S | C | 16.221 |

## C#CCOC(=S)CCC

| ion formed | atom | deprotonation enthalpy (eV) |
| --- | --- | --- |
| [C-]#CCOC(=S)CCC | C | 15.967 |

## C#CCOC(=S)CCF

| ion formed | atom | deprotonation enthalpy (eV) |
| --- | --- | --- |
| [C-]#CCOC(=S)CCF | C | 15.841 |

## C=CCOC(=S)CC#N

| ion formed | atom | deprotonation enthalpy (eV) |
| --- | --- | --- |
| C=CCOC(=S)[CH-]C#N | C | 14.198 |

## CC(=O)CCOC(C)=S

| ion formed | atom | deprotonation enthalpy (eV) |
| --- | --- | --- |
| [CH2-]C(=O)CCOC(C)=S | C | 15.625 |